Proton affinities, calculated (isolated molecules, 298.15 K, machine-learned potential, ±0.02 eV):

CNS(=O)(=O)CSC

ion formed: atom | proton affinity (eV)
- CNS(=O)(=O)C[SH+]C: S | 8.475
- CNS(=O)(=[OH+])CSC: O | 8.452

C#CN1CCOC(S)C1

- C#C[NH+]1CCOC(S)C1: N | 8.981
- C#CN1CCOC([SH2+])C1: S | 8.342
- C#CN1CC[OH+]C(S)C1: O | 8.309

OC1CCCCC1O

- OC1CCCCC1[OH2+]: O | 8.604

CC1CCN(O)C(=O)C1

- CC1CCN(O)C(=[OH+])C1: O | 9.300

CC(N)O[N+](=O)[O-]

- CC([NH3+])O[N+](=O)[O-]: N | 8.809

NCC(O)CO[N+](=O)[O-]

- [NH3+]CC(O)CO[N+](=O)[O-]: N | 9.539

NC1NC(S)CCS1

- NC1[NH2+]C(S)CCS1: N | 9.656
- [NH3+]C1NC(S)CCS1: N | 9.332

CC(=O)C=CS(C)=O

- CC(=O)C=CS(C)=[OH+]: O | 9.309
- CC(=[OH+])C=CS(C)=O: O | 8.608

O=C(NCF)NCCO

- OCCNC(=[OH+])NCF: O | 9.538

NC1COC1(O)OCF

- [NH3+]C1COC1(O)OCF: N | 9.320

C=CCSCC(F)(F)F

- C=CC[SH+]CC(F)(F)F: S | 8.246